Reaction enthalpies from bond strengths, computed (gas phase, 298.15 K, bond dissociation enthalpies in kJ/mol, ±2 kJ/mol)

CC(=O)NCC=Cc1cccc(F)c1 + Cl -> CC(=O)NCC=Cc1cccc(F)c1Cl + [H][H]: ΔH 74.7 kJ/mol
  broken: C-H in CC(=O)NCC=Cc1cccc(F)c1 483.0, Cl-H in Cl 431.1
  formed: C-Cl in CC(=O)NCC=Cc1cccc(F)c1Cl 404.0, H-H in [H][H] 435.4

O=CCC=NCC(F)(F)F + [H][H] -> C=NCC(F)(F)F + CC=O: ΔH -23.4 kJ/mol
  broken: C-C in O=CCC=NCC(F)(F)F 350.0, H-H in [H][H] 435.4
  formed: C-H in C=NCC(F)(F)F 410.2, C-H in CC=O 398.6

Cc1ccc(-c2ccc[nH]2)cc1 + S -> CS + c1ccc(-c2ccc[nH]2)cc1: ΔH 29.4 kJ/mol
  broken: C-C in Cc1ccc(-c2ccc[nH]2)cc1 433.2, S-H in S 380.5
  formed: C-S in CS 311.1, C-H in c1ccc(-c2ccc[nH]2)cc1 473.2

CC(=O)OCCC(CN)CC(C)C + F -> NCF + CC(=O)OCCCCC(C)C: ΔH 19.2 kJ/mol
  broken: C-C in CC(=O)OCCC(CN)CC(C)C 337.7, F-H in F 570.3
  formed: C-F in NCF 475.2, C-H in CC(=O)OCCCCC(C)C 413.6

CC(CS(C)(=O)=O)C1CC1 + OO -> CC(CO)C1CC1 + CS(=O)(=O)O: ΔH -263.4 kJ/mol
  broken: C-S in CC(CS(C)(=O)=O)C1CC1 302.7, O-O in OO 209.5
  formed: C-O in CC(CO)C1CC1 397.3, S-O in CS(=O)(=O)O 378.3